One bond to hydrogen stretched or pressed: computed positions (Å) and forces (eV/Å, ±0.009); atoms in the order of the SMILES, hydrogens last

molecule	bond	relaxed length (Å)	length (Å)	force on H, away from its neighbour (eV/Å)	energy above the relaxed shape (eV)
CS(=O)(=O)OCCc1ccco1	C1–H13	1.087	1.196	-2.721	0.164
CC#CC1=CCCS1(=O)=O	C6–H16	1.090	1.308	-3.842	0.515

CS(=O)(=O)OCCc1ccco1

Positions:
C1 1.780 0.985 -0.424
S2 2.053 -0.446 -1.409
O3 2.273 -0.049 -2.752
O4 2.974 -1.295 -0.728
O5 0.627 -1.131 -1.410
C6 0.244 -1.920 -0.262
C7 -1.196 -1.576 0.073
C8 -1.355 -0.168 0.511
C9 -1.922 0.929 -0.049
C10 -1.702 2.013 0.862
C11 -1.015 1.490 1.905
O12 -0.792 0.160 1.712
H13 1.470 0.650 0.681
H14 2.719 1.531 -0.404
H15 0.995 1.578 -0.883
H16 0.348 -2.967 -0.536
H17 0.909 -1.712 0.574
H18 -1.533 -2.254 0.859
H19 -1.820 -1.743 -0.803
H20 -2.428 0.960 -0.997
H21 -2.017 3.035 0.757
H22 -0.638 1.900 2.823

Forces:
C1 -0.633 -0.708 2.273
S2 -0.012 -0.083 0.153
O3 -0.004 0.039 -0.043
O4 0.007 0.004 -0.022
O5 -0.003 0.004 0.001
C6 -0.011 0.018 0.011
C7 0.028 0.012 -0.037
C8 -0.006 -0.015 0.011
C9 0.012 0.015 0.008
C10 -0.005 0.005 0.002
C11 0.002 -0.005 0.019
O12 -0.008 -0.012 -0.006
H13 0.701 0.771 -2.514
H14 0.003 -0.016 0.083
H15 -0.047 -0.011 0.069
H16 0.004 -0.019 -0.004
H17 -0.001 0.000 -0.004
H18 -0.008 -0.017 0.019
H19 -0.006 0.001 0.001
H20 -0.010 0.001 -0.015
H21 -0.002 0.001 -0.006
H22 0.000 0.009 0.001

CC#CC1=CCCS1(=O)=O

Positions:
C1 1.385 -2.706 2.568
C2 0.800 -1.792 1.596
C3 0.314 -1.038 0.788
C4 -0.185 -0.090 -0.132
C5 -1.211 -0.174 -0.985
C6 -1.444 1.012 -1.883
C7 -0.657 2.186 -1.303
S8 0.659 1.464 -0.330
O9 1.813 1.259 -1.156
O10 0.796 2.139 0.923
H11 1.906 -2.149 3.345
H12 0.614 -3.313 3.037
H13 2.099 -3.370 2.085
H14 -1.826 -1.060 -1.061
H15 -2.505 1.252 -1.943
H16 -1.041 0.728 -3.095
H17 -1.257 2.772 -0.612
H18 -0.197 2.831 -2.046

Forces:
C1 0.005 0.002 -0.020
C2 0.025 -0.029 0.042
C3 -0.031 0.032 -0.025
C4 0.048 0.021 0.031
C5 -0.042 0.030 -0.271
C6 1.079 -0.769 -2.933
C7 0.099 -0.090 -0.179
S8 0.048 -0.016 -0.052
O9 -0.022 0.006 0.016
O10 -0.012 0.003 0.014
H11 0.000 0.000 -0.002
H12 -0.008 0.000 0.003
H13 -0.002 0.007 0.005
H14 0.007 0.026 -0.003
H15 0.076 -0.053 -0.213
H16 -1.206 0.816 3.556
H17 -0.059 0.002 0.025
H18 -0.006 0.014 0.007